**Tautomers (computed, gas phase, 298.15 K, ±0.3 to 0.7 kcal/mol)**

tautomer A,tautomer B,ΔH (A to B) (kcal/mol),ΔG (A to B) (kcal/mol)
C=C(O)OCC=NC,CN=CCOC(C)=O,-25.2,-26.8
CN=CC=[N+]([O-])O,CN=CC[N+](=O)[O-],-3.8,-5.2
CNC=C[N+](=O)[O-],CN=CC[N+](=O)[O-],5.2,4.8
CNC=C=[N+]([O-])O,CN=CC[N+](=O)[O-],-38.5,-37.9
CC(O)=C(Br)CCl,CC(=O)C(Br)CCl,-8.1,-8.3
C=C(O)C(Br)CCl,CC(=O)C(Br)CCl,-10.9,-11.5
CC(O)=C(Br)Cc1ccccc1,CC(=O)C(Br)Cc1ccccc1,-8.7,-9.0
C=C(O)C(Br)Cc1ccccc1,CC(=O)C(Br)Cc1ccccc1,-10.9,-11.5
C=C(O)C(C)Br,CC(=O)C(C)Br,-10.8,-11.7
CC(O)=C(C)Br,CC(=O)C(C)Br,-8.0,-8.4
C=C(O)CC(Br)CO,CC(=O)CC(Br)CO,-11.8,-12.2
CC(O)=CC(Br)CO,CC(=O)CC(Br)CO,-7.1,-7.5
C=C(O)CC(Br)Cc1ccc([N+](=O)[O-])cc1,CC(=O)CC(Br)Cc1ccc([N+](=O)[O-])cc1,-12.0,-12.7
CC(O)=CC(Br)Cc1ccc([N+](=O)[O-])cc1,CC(=O)CC(Br)Cc1ccc([N+](=O)[O-])cc1,-10.0,-10.2
CC(O)=CC(Br)Oc1ccccc1,CC(=O)CC(Br)Oc1ccccc1,-8.4,-9.1
C=C(O)CC(Br)Oc1ccccc1,CC(=O)CC(Br)Oc1ccccc1,-11.4,-12.3